Tautomeric equilibria, computed (isolated molecules, 298.15 K, ±0.6 kcal/mol)

tautomer A	tautomer B	ΔH (A to B) (kcal/mol)	ΔG (A to B) (kcal/mol)
CC(C)(C)c1ccnc(C(=N)O)c1	CC(C)(C)c1ccnc(C(N)=O)c1	-11.6	-12.2